# Bond lengths and angles (calculated, isolated molecules, atoms numbered as in the SMILES, hydrogens last)

## CC(C)(C)c1cc(S)no1

bond: length (Å)
C1-C2: 1.525
C2-C3: 1.532
C2-C4: 1.532
C2-C5: 1.498
C5:C6: 1.357
C6:C7: 1.422
C7-S8: 1.746
C7:N9: 1.308
N9:O10: 1.402
O10:C5: 1.345

angle: value (degrees)
C1-C2-C3: 109.9
C1-C2-C4: 109.9
C1-C2-C5: 109.1
C3-C2-C4: 109.7
C3-C2-C5: 109.1
C4-C2-C5: 109.2
C2-C5-C6: 133.5
C2-C5-O10: 116.7
C6-C5-O10: 109.8
C5-C6-C7: 103.6
C6-C7-S8: 125.9
C6-C7-N9: 112.4
S8-C7-N9: 121.8
C7-N9-O10: 104.9

## CC(C)c1ccc(O)nn1

bond: length (Å)
C1-C2: 1.527
C2-C3: 1.527
C2-C4: 1.506
C4:C5: 1.409
C5:C6: 1.367
C6:C7: 1.401
C7-O8: 1.346
C7:N9: 1.315
N9:N10: 1.341
N10:C4: 1.325

angle: value (degrees)
C1-C2-C3: 110.9
C1-C2-C4: 111.2
C3-C2-C4: 111.1
C2-C4-C5: 121.7
C2-C4-N10: 116.5
C5-C4-N10: 121.8
C4-C5-C6: 118.6
C5-C6-C7: 115.9
C6-C7-O8: 118.8
C6-C7-N9: 124.0
O8-C7-N9: 117.2
C7-N9-N10: 119.7
N9-N10-C4: 119.9